Computed electron affinities of radicals (gas phase, 298.15 K, ±0.02 eV)

radical	anion	electron affinity (eV)
[CH2]C(=O)OCNc1cccc(N(C)C)c1	[CH2-]C(=O)OCNc1cccc(N(C)C)c1	2.022
CC(=O)OC[N]c1cccc(N(C)C)c1	CC(=O)OC[N-]c1cccc(N(C)C)c1	2.074
CNC([NH])=S	CNC([NH-])=S	2.729
C[N]C(N)=S	C[N-]C(N)=S	2.779